Conformers (computed, isolated molecules, atoms numbered as in the SMILES, hydrogens last, ±0.4 kJ/mol)

**CC(=O)N[C@H]1CSCC[C@@H]([C@H](O)C2([N+](=O)[O-])CC2)C1**

| conformer | shape | energy above the lowest (kJ/mol) |
| --- | --- | --- |
| 1 | C1-C2-N4-C5 180°; C2-N4-C5-C6 -68°; C9-C10-C11-O12 -60°; C10-C11-O12-H33 -66°; C10-C11-C13-N14 54°; hydrogen bond O12-H···O15 2.21 Å | 0.0 |
| 2 | C1-C2-N4-C5 -176°; C2-N4-C5-C6 81°; C9-C10-C11-O12 -60°; C10-C11-O12-H33 -68°; C10-C11-C13-N14 59°; hydrogen bond O12-H···O15 2.16 Å | 6.3 |
| 3 | C1-C2-N4-C5 -179°; C2-N4-C5-C6 70°; C9-C10-C11-O12 -52°; C10-C11-O12-H33 -68°; C10-C11-C13-N14 58°; hydrogen bond O12-H···O16 2.15 Å | 6.9 |
| 4 | C1-C2-N4-C5 -179°; C2-N4-C5-C6 -67°; C9-C10-C11-O12 72°; C10-C11-O12-H33 -82°; C10-C11-C13-N14 77°; hydrogen bond O12-H···O16 1.97 Å | 8.2 |
| 5 | C1-C2-N4-C5 -175°; C2-N4-C5-C6 77°; C9-C10-C11-O12 -178°; C10-C11-O12-H33 56°; C10-C11-C13-N14 -76° | 9.5 |

**O=C(O)c1nc(O)co1**

| conformer | shape | energy above the lowest (kJ/mol) |
| --- | --- | --- |
| 1 | O1-C2-O3-H10 180°; O1-C2-C4-N5 -180°; N5-C6-O7-H11 1°; hydrogen bond O3-H···N5 2.18 Å | 0.0 |
| 2 | O1-C2-O3-H10 0°; O1-C2-C4-N5 -180°; N5-C6-O7-H11 0° | 1.0 |
| 3 | O1-C2-O3-H10 0°; O1-C2-C4-N5 0°; N5-C6-O7-H11 0° | 3.0 |
| 4 | O1-C2-O3-H10 -180°; O1-C2-C4-N5 -180°; N5-C6-O7-H11 179°; hydrogen bond O3-H···N5 2.16 Å | 9.2 |
| 5 | O1-C2-O3-H10 180°; O1-C2-C4-N5 1°; N5-C6-O7-H11 0° | 13.0 |

**CSc1cc(NC(C)=O)c(SC)nn1**

| conformer | shape | energy above the lowest (kJ/mol) |
| --- | --- | --- |
| 1 | C1-S2-C3-C4 180°; C4-C5-N6-C7 2°; C5-N6-C7-C8 177°; C5-C10-S11-C12 -179° | 0.0 |
| 2 | C1-S2-C3-C4 179°; C4-C5-N6-C7 7°; C5-N6-C7-C8 -178°; C5-C10-S11-C12 -173° | 0.1 |
| 3 | C1-S2-C3-C4 180°; C4-C5-N6-C7 5°; C5-N6-C7-C8 178°; C5-C10-S11-C12 -173° | 0.1 |

**COC[C@H](NCCl)C(=O)O**

| conformer | shape | energy above the lowest (kJ/mol) |
| --- | --- | --- |
| 1 | C1-O2-C3-C4 82°; O2-C3-C4-N5 43°; C3-C4-N5-C6 113°; C4-N5-C6-Cl7 -61°; C3-C4-C8-O9 -52°; hydrogen bond N5-H···O2 2.22 Å; hydrogen bond O10-H···N5 1.94 Å | 0.0 |
| 2 | C1-O2-C3-C4 172°; O2-C3-C4-N5 56°; C3-C4-N5-C6 38°; C4-N5-C6-Cl7 62°; C3-C4-C8-O9 -74°; hydrogen bond O10-H···N5 2.01 Å | 6.4 |
| 3 | C1-O2-C3-C4 173°; O2-C3-C4-N5 51°; C3-C4-N5-C6 90°; C4-N5-C6-Cl7 78°; C3-C4-C8-O9 -41°; hydrogen bond O10-H···N5 1.95 Å | 10.9 |
| 4 | C1-O2-C3-C4 80°; O2-C3-C4-N5 44°; C3-C4-N5-C6 101°; C4-N5-C6-Cl7 79°; C3-C4-C8-O9 -46°; hydrogen bond N5-H···O2 2.23 Å; hydrogen bond O10-H···N5 1.94 Å | 14.2 |
| 5 | C1-O2-C3-C4 -177°; O2-C3-C4-N5 -169°; C3-C4-N5-C6 -66°; C4-N5-C6-Cl7 97°; C3-C4-C8-O9 140°; hydrogen bond O10-H···O2 1.77 Å | 14.9 |

**C#CO[C@H](CCc1cncnc1)c1nsc(C(N)=O)c1CCCN**

| conformer | shape | energy above the lowest (kJ/mol) |
| --- | --- | --- |
| 1 | C2-O3-C4-C5 -170°; O3-C4-C5-C6 172°; C4-C5-C6-C7 179°; C5-C6-C7-C8 -80°; O3-C4-C13-N14 -148°; hydrogen bond N18-H···N24 1.97 Å | 0.0 |
| 2 | C2-O3-C4-C5 -168°; O3-C4-C5-C6 -75°; C4-C5-C6-C7 -80°; C5-C6-C7-C8 -48°; O3-C4-C13-N14 23°; hydrogen bond N18-H···N24 1.95 Å | 4.3 |
| 3 | C2-O3-C4-C5 -68°; O3-C4-C5-C6 -68°; C4-C5-C6-C7 54°; C5-C6-C7-C8 -103°; O3-C4-C13-N14 148°; hydrogen bond N18-H···N24 2.16 Å | 5.9 |
| 4 | C2-O3-C4-C5 -178°; O3-C4-C5-C6 179°; C4-C5-C6-C7 89°; C5-C6-C7-C8 72°; O3-C4-C13-N14 -132° | 6.2 |
| 5 | C2-O3-C4-C5 -164°; O3-C4-C5-C6 56°; C4-C5-C6-C7 58°; C5-C6-C7-C8 -98°; O3-C4-C13-N14 -137° | 13.8 |

**CO[C@](O)(CO)c1ccc([N+](=O)[O-])cc1**

| conformer | shape | energy above the lowest (kJ/mol) |
| --- | --- | --- |
| 1 | C1-O2-C3-O4 -55°; O2-C3-O4-H19 -78°; O2-C3-C5-O6 66°; C3-C5-O6-H22 -64°; O2-C3-C7-C8 40°; hydrogen bond O4-H···O6 2.17 Å | 0.0 |
| 2 | C1-O2-C3-O4 -55°; O2-C3-O4-H19 -75°; O2-C3-C5-O6 72°; C3-C5-O6-H22 162°; O2-C3-C7-C8 -142°; hydrogen bond O4-H···O6 2.08 Å | 13.6 |
| 3 | C1-O2-C3-O4 -60°; O2-C3-O4-H19 -62°; O2-C3-C5-O6 -54°; C3-C5-O6-H22 56°; O2-C3-C7-C8 -140° | 13.8 |
| 4 | C1-O2-C3-O4 -56°; O2-C3-O4-H19 -134°; O2-C3-C5-O6 167°; C3-C5-O6-H22 73°; O2-C3-C7-C8 42°; hydrogen bond O4-H···O6 2.15 Å | 17.0 |
| 5 | C1-O2-C3-O4 66°; O2-C3-O4-H19 56°; O2-C3-C5-O6 76°; C3-C5-O6-H22 50°; O2-C3-C7-C8 -157° | 19.4 |